Geometry (calculated, isolated molecules, Å, at the energy minimum)

24
C8H14OS
C -0.06 3.48 -0.48
H 2.37 -2.79 -1.83
H -2.72 -2.09 2.25
C -1.91 -1.45 1.89
H 0.62 -1.05 0.91
H -0.93 2.98 -0.03
H -0.02 -2.27 -1.84
S -0.73 0.35 -0.49
H 1.57 0.49 -1.24
H 1.90 2.87 -1.24
H -1.18 -1.34 2.68
O 0.50 4.43 0.42
C 0.60 -1.98 -1.00
H -0.91 -3.06 0.87
C -1.27 -2.06 0.65
H -0.41 4.07 -1.33
C 1.91 -2.26 -1.01
H 2.54 -1.97 -0.18
H -2.33 -0.46 1.68
H 0.84 3.94 1.18
H -2.02 -2.17 -0.15
C 0.78 1.15 -0.91
C 0.95 2.47 -0.91
C -0.09 -1.26 0.10
SMILES: C=C[C@H](CC)S/C=C\CO

22
C5H13O2PSi
H 2.24 -1.26 -1.51
O 0.24 0.28 -0.96
C -2.37 1.64 -1.73
H 3.58 -2.12 1.14
C -2.06 0.89 0.96
P -2.49 0.15 -0.66
H -0.74 -1.48 -0.39
H -1.42 2.16 -1.57
H 2.87 -1.91 2.76
H -0.92 -1.01 -2.09
H -1.88 0.09 1.69
Si 1.74 -0.23 -0.58
H 3.69 -0.56 1.93
C 1.75 -1.02 1.17
H -1.17 1.51 0.90
H -3.19 2.31 -1.49
H -2.90 1.49 1.31
O 0.68 -1.19 1.75
C 3.05 -1.43 1.80
H -2.46 1.35 -2.77
H 2.62 0.95 -0.59
C -0.87 -0.63 -1.07
SMILES: CC(=O)[SiH2]OCP(C)C

18
C5H8O5
H -3.00 0.79 1.35
H 2.75 -0.69 -1.70
O -0.70 0.46 0.19
H -2.37 1.91 2.60
H -2.38 2.37 0.88
H 1.67 1.05 0.96
C 0.57 -0.17 0.00
O 1.99 -2.54 -2.01
H -0.00 -2.57 -1.72
H 0.67 -0.94 0.77
C -0.88 0.97 1.43
C 0.54 -0.78 -1.38
C -2.25 1.55 1.59
O -0.02 0.95 2.27
O -0.45 -1.76 -1.46
C 1.89 -1.37 -1.73
H 0.34 0.03 -2.09
O 1.61 0.75 0.05
SMILES: CC(=O)O[C@H](O)[C@H](O)C=O

18
C5H8O5
C -2.29 1.60 0.58
O -0.20 -1.96 -0.37
H -1.78 2.53 0.31
H 2.68 1.02 -0.24
C 0.25 -0.70 -0.74
H 2.18 -1.52 -0.87
H 0.06 -0.49 -1.79
O 2.60 0.18 1.62
O -0.39 0.33 0.04
C 1.96 -0.67 1.06
H -2.13 1.43 1.64
H -1.11 -2.03 -0.67
H 1.51 -1.52 1.61
C 1.73 -0.62 -0.43
H -3.35 1.68 0.37
C -1.70 0.47 -0.20
O 2.28 0.54 -0.98
O -2.31 -0.26 -0.95
SMILES: CC(=O)O[C@H](O)[C@@H](O)C=O

27
C11H11NO3S
H 0.14 3.94 0.88
O 1.47 3.50 3.36
C -0.97 -0.31 -2.20
H 0.01 0.36 3.86
C 0.17 1.39 4.16
H -0.74 1.98 4.09
C -0.25 2.18 -0.48
C -0.20 -0.35 -1.04
C 0.18 2.89 0.68
H 0.58 1.43 5.17
C -0.60 -2.67 -2.58
O 2.55 1.26 3.17
C 0.68 1.94 1.52
O 0.59 0.70 0.97
H -1.43 0.62 -2.51
C 0.37 -1.56 -0.66
H -0.69 2.60 -1.37
H -1.08 -3.68 -4.27
C 0.01 0.86 -0.25
H 0.98 -1.61 0.24
C 0.17 -2.71 -1.41
N -0.85 -3.82 -3.31
H 0.62 -3.64 -1.10
S 1.39 2.09 3.10
H -0.16 -4.55 -3.19
C -1.17 -1.45 -2.96
H -1.78 -1.40 -3.85
SMILES: CS(=O)(=O)c1ccc(-c2ccc(N)cc2)o1

26
C10H15N
C 0.85 1.44 -1.31
H 3.32 -0.52 0.73
H -1.49 0.62 1.61
H 0.24 1.93 0.70
C -1.63 0.74 -1.19
C 1.15 0.02 0.75
H 2.52 -2.73 1.61
C 1.06 1.41 0.21
C 2.28 -0.75 0.90
H 0.06 -0.52 -1.64
N 1.90 -1.98 1.37
H -0.32 0.62 -2.90
H 0.03 -2.88 1.90
H -1.95 -1.05 1.80
H 0.63 2.47 -1.62
C -0.25 0.51 -1.81
H -3.17 -0.19 -0.02
C 0.54 -2.00 1.53
C -2.10 -0.33 -0.21
H -2.38 0.80 -1.98
H 1.97 1.97 0.45
H -1.66 1.72 -0.69
C 0.04 -0.78 1.14
H -2.00 -1.31 -0.68
C -1.40 -0.37 1.15
H 1.79 1.17 -1.80
SMILES: c1[nH]cc2c1CCCCCC2